## Bond strengths, computed (isolated molecules, 298.15 K, ±2 kJ/mol)

### C=Cc1cccc(C(=O)COC(C)=O)c1

{"bond": "C-C", "radicals_formed": "[CH]=C + CC(=O)OCC(=O)c1c[c]ccc1", "bond_dissociation_enthalpy_kj_per_mol": 486}
{"bond": "C-H", "radicals_formed": "C=Cc1c[c]cc(C(=O)COC(C)=O)c1 + [H]", "bond_dissociation_enthalpy_kj_per_mol": 473}
{"bond": "C-H", "radicals_formed": "C=Cc1[c]ccc(C(=O)COC(C)=O)c1 + [H]", "bond_dissociation_enthalpy_kj_per_mol": 470}
{"bond": "C-H", "radicals_formed": "[CH]=Cc1cccc(C(=O)COC(C)=O)c1 + [H]", "bond_dissociation_enthalpy_kj_per_mol": 469}
{"bond": "C-H", "radicals_formed": "C=Cc1cc[c]c(C(=O)COC(C)=O)c1 + [H]", "bond_dissociation_enthalpy_kj_per_mol": 468}
{"bond": "C-H", "radicals_formed": "C=Cc1[c]c(C(=O)COC(C)=O)ccc1 + [H]", "bond_dissociation_enthalpy_kj_per_mol": 465}
{"bond": "C-H", "radicals_formed": "C=[C]c1cccc(C(=O)COC(C)=O)c1 + [H]", "bond_dissociation_enthalpy_kj_per_mol": 433}
{"bond": "C-O", "radicals_formed": "C=Cc1cccc(C(=O)C[O])c1 + C[C]=O", "bond_dissociation_enthalpy_kj_per_mol": 419}
{"bond": "C-H", "radicals_formed": "[CH2]C(=O)OCC(=O)c1cccc(C=C)c1 + [H]", "bond_dissociation_enthalpy_kj_per_mol": 413}
{"bond": "C-C", "radicals_formed": "C=Cc1c[c]ccc1 + CC(=O)OC[C]=O", "bond_dissociation_enthalpy_kj_per_mol": 412}
{"bond": "C-C", "radicals_formed": "C=Cc1cccc(C(=O)CO[C]=O)c1 + [CH3]", "bond_dissociation_enthalpy_kj_per_mol": 402}
{"bond": "C-H", "radicals_formed": "C=Cc1cccc(C(=O)[CH]OC(C)=O)c1 + [H]", "bond_dissociation_enthalpy_kj_per_mol": 378}
{"bond": "C-C", "radicals_formed": "C=Cc1cccc([C]=O)c1 + [CH2]OC(C)=O", "bond_dissociation_enthalpy_kj_per_mol": 343}
{"bond": "C-O", "radicals_formed": "[CH2]C(=O)c1cccc(C=C)c1 + CC([O])=O", "bond_dissociation_enthalpy_kj_per_mol": 341}

### C=Cc1cccc(C(=O)CS)c1

{"bond": "C-C", "radicals_formed": "[CH]=C + O=C(CS)c1c[c]ccc1", "bond_dissociation_enthalpy_kj_per_mol": 486}
{"bond": "C-H", "radicals_formed": "C=Cc1[c]ccc(C(=O)CS)c1 + [H]", "bond_dissociation_enthalpy_kj_per_mol": 473}
{"bond": "C-H", "radicals_formed": "C=Cc1c[c]cc(C(=O)CS)c1 + [H]", "bond_dissociation_enthalpy_kj_per_mol": 472}
{"bond": "C-H", "radicals_formed": "C=Cc1cc[c]c(C(=O)CS)c1 + [H]", "bond_dissociation_enthalpy_kj_per_mol": 468}
{"bond": "C-H", "radicals_formed": "[CH]=Cc1cccc(C(=O)CS)c1 + [H]", "bond_dissociation_enthalpy_kj_per_mol": 464}
{"bond": "C-H", "radicals_formed": "C=Cc1[c]c(C(=O)CS)ccc1 + [H]", "bond_dissociation_enthalpy_kj_per_mol": 464}
{"bond": "C-H", "radicals_formed": "C=[C]c1cccc(C(=O)CS)c1 + [H]", "bond_dissociation_enthalpy_kj_per_mol": 433}
{"bond": "C-C", "radicals_formed": "C=Cc1c[c]ccc1 + O=[C]CS", "bond_dissociation_enthalpy_kj_per_mol": 410}
{"bond": "S-H", "radicals_formed": "C=Cc1cccc(C(=O)C[S])c1 + [H]", "bond_dissociation_enthalpy_kj_per_mol": 366}
{"bond": "C-H", "radicals_formed": "C=Cc1cccc(C(=O)[CH]S)c1 + [H]", "bond_dissociation_enthalpy_kj_per_mol": 339}
{"bond": "C-C", "radicals_formed": "C=Cc1cccc([C]=O)c1 + [CH2]S", "bond_dissociation_enthalpy_kj_per_mol": 322}
{"bond": "C-S", "radicals_formed": "[CH2]C(=O)c1cccc(C=C)c1 + [SH]", "bond_dissociation_enthalpy_kj_per_mol": 285}

### C=Cc1cccc(C(=O)CSC)c1

{"bond": "C-C", "radicals_formed": "[CH]=C + CSCC(=O)c1c[c]ccc1", "bond_dissociation_enthalpy_kj_per_mol": 485}
{"bond": "C-H", "radicals_formed": "C=Cc1c[c]cc(C(=O)CSC)c1 + [H]", "bond_dissociation_enthalpy_kj_per_mol": 472}
{"bond": "C-H", "radicals_formed": "C=Cc1[c]ccc(C(=O)CSC)c1 + [H]", "bond_dissociation_enthalpy_kj_per_mol": 470}
{"bond": "C-H", "radicals_formed": "C=Cc1cc[c]c(C(=O)CSC)c1 + [H]", "bond_dissociation_enthalpy_kj_per_mol": 468}
{"bond": "C-H", "radicals_formed": "C=Cc1[c]c(C(=O)CSC)ccc1 + [H]", "bond_dissociation_enthalpy_kj_per_mol": 464}
{"bond": "C-H", "radicals_formed": "[CH]=Cc1cccc(C(=O)CSC)c1 + [H]", "bond_dissociation_enthalpy_kj_per_mol": 464}
{"bond": "C-H", "radicals_formed": "C=[C]c1cccc(C(=O)CSC)c1 + [H]", "bond_dissociation_enthalpy_kj_per_mol": 434}
{"bond": "C-C", "radicals_formed": "C=Cc1c[c]ccc1 + CSC[C]=O", "bond_dissociation_enthalpy_kj_per_mol": 412}
{"bond": "C-H", "radicals_formed": "[CH2]SCC(=O)c1cccc(C=C)c1 + [H]", "bond_dissociation_enthalpy_kj_per_mol": 395}
{"bond": "C-H", "radicals_formed": "C=Cc1cccc(C(=O)[CH]SC)c1 + [H]", "bond_dissociation_enthalpy_kj_per_mol": 353}
{"bond": "C-C", "radicals_formed": "C=Cc1cccc([C]=O)c1 + [CH2]SC", "bond_dissociation_enthalpy_kj_per_mol": 321}
{"bond": "C-S", "radicals_formed": "C=Cc1cccc(C(=O)C[S])c1 + [CH3]", "bond_dissociation_enthalpy_kj_per_mol": 315}
{"bond": "C-S", "radicals_formed": "[CH2]C(=O)c1cccc(C=C)c1 + C[S]", "bond_dissociation_enthalpy_kj_per_mol": 283}